Calculated bonds broken and formed (isolated molecules, 298.15 K, bond dissociation enthalpies in kcal/mol, ±0.6 kcal/mol):

CSc1coc(Cc2ccccc2)n1 + O -> Oc1ccccc1 + CSc1coc(C)n1: ΔH 7.3 kcal/mol
  broken: C-C in CSc1coc(Cc2ccccc2)n1 90.0, O-H in O 118.6
  formed: C-O in Oc1ccccc1 111.3, C-H in CSc1coc(C)n1 90.0